Conformers, calculated (isolated molecules, atoms numbered as in the SMILES, hydrogens last, ±0.1 kcal/mol):

COC(=O)c1cc(CNN)c([N+](=O)[O-])c(C(N)=O)c1

{"conformer": "1", "shape": "C1-O2-C3-O4 0°; O2-C3-C5-C6 -2°; C6-C7-C8-N9 86°; C7-C8-N9-N10 179°; C8-N9-N10-H27 -86°", "energy_above_the_lowest_kcal_per_mol": 0.00}
{"conformer": "2", "shape": "C1-O2-C3-O4 0°; O2-C3-C5-C6 -179°; C6-C7-C8-N9 -61°; C7-C8-N9-N10 -71°; C8-N9-N10-H27 -26°", "energy_above_the_lowest_kcal_per_mol": 0.60}
{"conformer": "3", "shape": "C1-O2-C3-O4 0°; O2-C3-C5-C6 -176°; C6-C7-C8-N9 83°; C7-C8-N9-N10 175°; C8-N9-N10-H27 83°; hydrogen bond N17-H···O14 2.05 Å", "energy_above_the_lowest_kcal_per_mol": 0.66}
{"conformer": "4", "shape": "C1-O2-C3-O4 0°; O2-C3-C5-C6 179°; C6-C7-C8-N9 119°; C7-C8-N9-N10 -75°; C8-N9-N10-H27 86°", "energy_above_the_lowest_kcal_per_mol": 0.76}
{"conformer": "5", "shape": "C1-O2-C3-O4 0°; O2-C3-C5-C6 -180°; C6-C7-C8-N9 -121°; C7-C8-N9-N10 -179°; C8-N9-N10-H27 85°; hydrogen bond N17-H···O13 1.95 Å", "energy_above_the_lowest_kcal_per_mol": 0.82}

C/C=C/CN[N+](=O)[O-]

{"conformer": "1", "shape": "C2-C3-C4-N5 -114°; C3-C4-N5-N6 -67°; C4-N5-N6-O7 156°", "energy_above_the_lowest_kcal_per_mol": 0.00}
{"conformer": "2", "shape": "C2-C3-C4-N5 109°; C3-C4-N5-N6 -65°; C4-N5-N6-O7 151°", "energy_above_the_lowest_kcal_per_mol": 0.08}
{"conformer": "3", "shape": "C2-C3-C4-N5 -116°; C3-C4-N5-N6 178°; C4-N5-N6-O7 25°", "energy_above_the_lowest_kcal_per_mol": 0.20}
{"conformer": "4", "shape": "C2-C3-C4-N5 1°; C3-C4-N5-N6 -71°; C4-N5-N6-O7 -29°", "energy_above_the_lowest_kcal_per_mol": 0.45}
{"conformer": "5", "shape": "C2-C3-C4-N5 -14°; C3-C4-N5-N6 180°; C4-N5-N6-O7 156°", "energy_above_the_lowest_kcal_per_mol": 1.40}

16
C/C=C/CN[N+](=O)[O-] conformer 1, 0.00 kcal/mol
C 1.273 -1.650 1.753
C 1.080 -0.374 1.002
C 0.380 -0.257 -0.127
C 0.211 1.042 -0.852
N -1.169 1.529 -0.869
N -2.071 0.774 -1.599
O -3.240 0.871 -1.266
O -1.635 0.123 -2.531
H 0.885 -1.565 2.769
H 0.767 -2.477 1.259
H 2.332 -1.894 1.836
H 1.559 0.512 1.410
H -0.103 -1.125 -0.562
H 0.532 0.969 -1.887
H 0.790 1.828 -0.370
H -1.592 1.694 0.034

16
C/C=C/CN[N+](=O)[O-] conformer 2, 0.08 kcal/mol
C -2.331 0.091 -1.114
C -1.295 -0.086 -0.054
C -0.260 0.732 0.136
C 0.775 0.510 1.195
N 2.081 0.112 0.660
N 2.111 -1.116 0.016
O 2.945 -1.235 -0.866
O 1.348 -1.975 0.414
H -3.321 0.208 -0.672
H -2.122 0.965 -1.728
H -2.371 -0.785 -1.761
H -1.396 -0.945 0.600
H -0.124 1.591 -0.515
H 0.461 -0.259 1.894
H 0.973 1.420 1.760
H 2.527 0.771 0.036

16
C/C=C/CN[N+](=O)[O-] conformer 3, 0.20 kcal/mol
C -0.195 0.712 2.815
C -0.508 0.142 1.471
C -0.081 0.649 0.314
C -0.430 0.059 -1.013
N 0.805 -0.411 -1.638
N 0.674 -1.036 -2.862
O -0.304 -0.752 -3.531
O 1.581 -1.787 -3.180
H 0.436 1.596 2.732
H 0.320 -0.022 3.435
H -1.109 0.989 3.340
H -1.138 -0.742 1.447
H 0.551 1.531 0.307
H -1.150 -0.755 -0.898
H -0.865 0.804 -1.676
H 1.413 -0.978 -1.064

16
C/C=C/CN[N+](=O)[O-] conformer 4, 0.45 kcal/mol
C 1.508 -0.368 1.963
C 0.729 -0.206 0.697
C -0.472 -0.742 0.485
C -1.288 -0.599 -0.767
N -0.678 0.183 -1.825
N -0.584 1.549 -1.608
O -1.429 2.067 -0.906
O 0.323 2.117 -2.195
H 2.468 -0.847 1.770
H 1.719 0.603 2.411
H 0.962 -0.969 2.687
H 1.191 0.403 -0.074
H -0.933 -1.339 1.266
H -1.489 -1.578 -1.203
H -2.253 -0.148 -0.545
H 0.226 -0.124 -2.157